# Computed tautomeric equilibria (isolated molecules, 298.15 K, ±0.4 kcal/mol)

tautomer A: tautomer B; ΔH (A to B) (kcal/mol); ΔG (A to B) (kcal/mol)
- COC1=CC1C(=N)O: COC1=CC1C(N)=O; -11.3; -11.8
- COC1=CC1=C(N)O: COC1=CC1C(N)=O; -35.6; -35.5
- COCC1=CC1C=C(O)O: COCC1=CC1CC(=O)O; -21.5; -21.9